## Effects of one substituent, computed (isolated molecules, 298.15 K, from a machine-learned potential, ±2 kJ/mol)

### Bond dissociation enthalpy

substituent	molecule	product	bond dissociation enthalpy (kJ/mol)
H	NC(=O)CCC=O	N[C]=O + [CH2]CC=O	370.3
hydroxy	NC(=O)CCC(=O)O	N[C]=O + [CH2]CC(=O)O	370.6
allyl	C=CCC(=O)CCC(N)=O	[CH2]CC(=O)CC=C + N[C]=O	372.7
4-(trifluoromethyl)phenyl	NC(=O)CCC(=O)c1ccc(C(F)(F)F)cc1	N[C]=O + [CH2]CC(=O)c1ccc(C(F)(F)F)cc1	372.9
amino	NC(=O)CCC(N)=O	N[C]=O + [CH2]CC(N)=O	376.5

substituent	molecule	product	bond dissociation enthalpy (kJ/mol)
bromo	CN(C)CCCCBr	[CH2]CN(C)C + [CH2]CBr	367.9
ethyl	CCCCCCN(C)C	[CH2]CCC + [CH2]CN(C)C	370.0
methylthio	CSCCCCN(C)C	[CH2]CSC + [CH2]CN(C)C	370.2
dimethylamino	CN(C)CCCCN(C)C	[CH2]CN(C)C + [CH2]CN(C)C	370.8
benzyl	CN(C)CCCCCc1ccccc1	[CH2]CN(C)C + [CH2]CCc1ccccc1	371.5

### Proton affinity

substituent	molecule	product	proton affinity (kJ/mol)
fluoro	COC(=O)CSCF	COC(=O)C[SH+]CF	803.3
chloro	COC(=O)CSCCl	COC(=O)C[SH+]CCl	806.8
acetoxy	COC(=O)CSCOC(C)=O	COC(=O)C[SH+]COC(C)=O	817.7
H	COC(=O)CSC	COC(=O)C[SH+]C	840.6
cyclopropyl	COC(=O)CSCC1CC1	COC(=O)C[SH+]CC1CC1	861.5